Calculated bond lengths and angles (isolated molecules, atoms numbered as in the SMILES, hydrogens last)

O/N=C/c1nnoc1CC[C@@]12CCCC[C@@H]1NCCC2

bond	length (Å)
O1-N2	1.396
N2=C3	1.278
C3-C4	1.447
C4:N5	1.378
N5:N6	1.252
N6:O7	1.438
O7:C8	1.331
C8-C9	1.482
C9-C10	1.534
C10-C11	1.539
C11-C12	1.537
C12-C13	1.524
C13-C14	1.522
C14-C15	1.522
C15-C16	1.528
C16-N17	1.465
N17-C18	1.461
C18-C19	1.527
C19-C20	1.526
C8:C4	1.365
C16-C11	1.553
C20-C11	1.536

angle	value (degrees)
O1-N2-C3	110.3
N2-C3-C4	119.9
C3-C4-N5	121.0
C3-C4-C8	132.1
N5-C4-C8	106.9
C4-N5-N6	110.8
N5-N6-O7	107.7
N6-O7-C8	106.8
O7-C8-C9	118.9
O7-C8-C4	107.8
C9-C8-C4	133.2
C8-C9-C10	110.6
C9-C10-C11	115.2
C10-C11-C12	108.4

O/N=C/c1nnoc1CC[C@@]12CCCC[C@H]1NCCC2

bond	length (Å)
O1-N2	1.396
N2=C3	1.278
C3-C4	1.448
C4:N5	1.378
N5:N6	1.252
N6:O7	1.438
O7:C8	1.331
C8-C9	1.482
C9-C10	1.534
C10-C11	1.539
C11-C12	1.534
C12-C13	1.527
C13-C14	1.527
C14-C15	1.526
C15-C16	1.520
C16-N17	1.456
N17-C18	1.459
C18-C19	1.522
C19-C20	1.527
C8:C4	1.365
C16-C11	1.543
C20-C11	1.534

angle	value (degrees)
O1-N2-C3	110.3
N2-C3-C4	119.8
C3-C4-N5	121.2
C3-C4-C8	131.9
N5-C4-C8	106.9
C4-N5-N6	110.8
N5-N6-O7	107.7
N6-O7-C8	106.8
O7-C8-C9	119.0
O7-C8-C4	107.8
C9-C8-C4	133.2
C8-C9-C10	110.5
C9-C10-C11	114.3
C10-C11-C12	111.4

O/N=C\c1nnoc1CC[C@@]12CCCC[C@@H]1NCCC2

bond	length (Å)
O1-N2	1.398
N2=C3	1.279
C3-C4	1.454
C4:N5	1.383
N5:N6	1.250
N6:O7	1.429
O7:C8	1.335
C8-C9	1.487
C9-C10	1.536
C10-C11	1.542
C11-C12	1.538
C12-C13	1.526
C13-C14	1.525
C14-C15	1.527
C15-C16	1.528
C16-N17	1.461
N17-C18	1.457
C18-C19	1.521
C19-C20	1.525
C8:C4	1.370
C16-C11	1.556
C20-C11	1.538

angle	value (degrees)
O1-N2-C3	112.0
N2-C3-C4	130.3
C3-C4-N5	117.1
C3-C4-C8	136.3
N5-C4-C8	106.5
C4-N5-N6	111.1
N5-N6-O7	107.6
N6-O7-C8	107.3
O7-C8-C9	116.4
O7-C8-C4	107.5
C9-C8-C4	136.0
C8-C9-C10	113.9
C9-C10-C11	117.7
C10-C11-C12	112.6

O/N=C\c1nnoc1CC[C@@]12CCCC[C@H]1NCCC2

bond	length (Å)
O1-N2	1.398
N2=C3	1.279
C3-C4	1.454
C4:N5	1.383
N5:N6	1.250
N6:O7	1.430
O7:C8	1.334
C8-C9	1.486
C9-C10	1.533
C10-C11	1.539
C11-C12	1.535
C12-C13	1.528
C13-C14	1.526
C14-C15	1.526
C15-C16	1.520
C16-N17	1.456
N17-C18	1.459
C18-C19	1.528
C19-C20	1.526
C8:C4	1.368
C16-C11	1.551
C20-C11	1.534

angle	value (degrees)
O1-N2-C3	111.8
N2-C3-C4	129.4
C3-C4-N5	118.1
C3-C4-C8	135.1
N5-C4-C8	106.6
C4-N5-N6	111.0
N5-N6-O7	107.7
N6-O7-C8	107.2
O7-C8-C9	116.8
O7-C8-C4	107.5
C9-C8-C4	135.3
C8-C9-C10	110.4
C9-C10-C11	114.7
C10-C11-C12	110.7

CCCC(=O)N(C)COC(C)=O

bond	length (Å)
C1-C2	1.522
C2-C3	1.522
C3-C4	1.518
C4=O5	1.216
C4-N6	1.380
N6-C7	1.455
N6-C8	1.415
C8-O9	1.451
O9-C10	1.347
C10-C11	1.499
C10=O12	1.205

angle	value (degrees)
C1-C2-C3	112.5
C2-C3-C4	112.2
C3-C4-O5	122.1
C3-C4-N6	117.4
O5-C4-N6	120.5
C4-N6-C7	116.9
C4-N6-C8	122.0
C7-N6-C8	117.1
N6-C8-O9	108.6
C8-O9-C10	114.3
O9-C10-C11	111.3
O9-C10-O12	122.9
C11-C10-O12	125.8

C=C[C@@H](O/C=C/C=O)OC(C)=O

bond	length (Å)
C1=C2	1.328
C2-C3	1.493
C3-O4	1.402
O4-C5	1.351
C5=C6	1.338
C6-C7	1.456
C7=O8	1.213
C3-O9	1.427
O9-C10	1.358
C10-C11	1.495
C10=O12	1.203

angle	value (degrees)
C1-C2-C3	124.1
C2-C3-O4	110.3
C2-C3-O9	106.5
O4-C3-O9	109.7
C3-O4-C5	117.3
O4-C5-C6	121.5
C5-C6-C7	118.4
C6-C7-O8	124.4
C3-O9-C10	116.2
O9-C10-C11	110.7
O9-C10-O12	123.4
C11-C10-O12	125.9